Conformers of OB(O)/C=C/OCBr, computed (isolated molecules, atoms numbered as in the SMILES, hydrogens last, ±0.1 kcal/mol):

| conformer | shape | energy above the lowest (kcal/mol) |
| --- | --- | --- |
| 1 | H9-O1-B2-O3 179°; O1-B2-O3-H10 0°; O1-B2-C4-C5 178°; C4-C5-O6-C7 -4°; C5-O6-C7-Br8 78° | 0.00 |
| 2 | H9-O1-B2-O3 -180°; O1-B2-O3-H10 1°; O1-B2-C4-C5 -179°; C4-C5-O6-C7 -178°; C5-O6-C7-Br8 75° | 0.89 |
| 3 | H9-O1-B2-O3 0°; O1-B2-O3-H10 -178°; O1-B2-C4-C5 -175°; C4-C5-O6-C7 -4°; C5-O6-C7-Br8 78° | 1.41 |

14
OB(O)/C=C/OCBr conformer 1, 0.00 kcal/mol
O 2.330 1.440 -1.062
B 1.175 1.426 -0.327
O 0.804 2.586 0.286
C 0.287 0.167 -0.167
C -0.806 0.235 0.601
O -1.714 -0.746 0.860
C -1.568 -1.951 0.202
Br -0.164 -3.080 0.977
H 2.541 0.596 -1.458
H 1.433 3.290 0.117
H 0.557 -0.769 -0.641
H -1.085 1.138 1.123
H -2.485 -2.507 0.332
H -1.304 -1.824 -0.844

14
OB(O)/C=C/OCBr conformer 2, 0.89 kcal/mol
O -1.727 1.131 2.595
B -0.851 1.018 1.549
O 0.025 2.043 1.344
C -0.814 -0.206 0.601
C 0.078 -0.250 -0.390
O 0.138 -1.298 -1.260
C 1.139 -1.222 -2.209
Br 2.911 -1.606 -1.460
H -2.308 0.377 2.687
H -0.086 2.737 1.996
H -1.487 -1.049 0.706
H 0.800 0.542 -0.561
H 1.224 -0.232 -2.648
H 0.958 -1.987 -2.950

14
OB(O)/C=C/OCBr conformer 3, 1.41 kcal/mol
O -1.203 1.633 2.062
B -0.852 0.384 1.649
O -1.151 -0.661 2.482
C -0.151 0.265 0.270
C 0.146 -0.913 -0.285
O 0.724 -1.157 -1.495
C 0.982 -0.074 -2.314
Br 2.583 0.919 -1.784
H -1.629 1.616 2.922
H -0.862 -1.516 2.167
H 0.103 1.182 -0.247
H -0.056 -1.864 0.191
H 1.195 -0.459 -3.301
H 0.169 0.647 -2.316